# Electron affinities of radicals, computed (gas phase, 298.15 K, from a machine-learned potential, ±2 kJ/mol)

radical,anion,electron affinity (kJ/mol)
CC(=O)COC(=O)CC[NH],CC(=O)COC(=O)CC[NH-],121.3
CC(=O)COC(=O)[CH]N,CC(=O)COC(=O)[CH-]N,136.1
CC(=O)COC(=O)C[NH],CC(=O)COC(=O)C[NH-],145.4
CC(=O)COC(=O)[CH]C1CC1,CC(=O)COC(=O)[CH-]C1CC1,185.7
CC(=O)[CH]OC(=O)CC1CC1,CC(=O)[CH-]OC(=O)CC1CC1,186.0
CC(=O)[CH]OC(=O)CC(C)(C)C,CC(=O)[CH-]OC(=O)CC(C)(C)C,187.0
CC(=O)[CH]OC(=O)CN,CC(=O)[CH-]OC(=O)CN,190.4
CC(=O)COC(=O)[CH]NC(C)=O,CC(=O)COC(=O)[CH-]NC(C)=O,197.1
[CH2]C(=O)NCC(=O)OCC(C)=O,[CH2-]C(=O)NCC(=O)OCC(C)=O,202.0
CC(=O)[CH]OC(=O)CCN,CC(=O)[CH-]OC(=O)CCN,204.6
CC(=O)COC(=O)[CH]C(C)(C)C,CC(=O)COC(=O)[CH-]C(C)(C)C,205.8
CC(=O)COC(=O)[CH]CN,CC(=O)COC(=O)[CH-]CN,209.7
[CH2]C(=O)COC(=O)CC1CC1,[CH2-]C(=O)COC(=O)CC1CC1,211.7
CC(=O)[CH]OC(=O)CC(F)(F)F,CC(=O)[CH-]OC(=O)CC(F)(F)F,215.2
CC(=O)[CH]OC(=O)CNC(C)=O,CC(=O)[CH-]OC(=O)CNC(C)=O,215.8
CC(=O)[CH]OC(=O)CCl,CC(=O)[CH-]OC(=O)CCl,221.6
[CH2]C(=O)COC(=O)CC(C)(C)C,[CH2-]C(=O)COC(=O)CC(C)(C)C,222.9
CC(=O)COC(=O)[CH]Cl,CC(=O)COC(=O)[CH-]Cl,224.9
[CH2]C(=O)COC(=O)CN,[CH2-]C(=O)COC(=O)CN,226.3
[CH2]C(=O)COC(=O)CCN,[CH2-]C(=O)COC(=O)CCN,226.7
[CH2]C(=O)COC(=O)CCl,[CH2-]C(=O)COC(=O)CCl,232.5
[CH2]C(=O)COC(=O)CNC(C)=O,[CH2-]C(=O)COC(=O)CNC(C)=O,232.5
[CH2]C(=O)COC(=O)CC(F)(F)F,[CH2-]C(=O)COC(=O)CC(F)(F)F,233.0
CC(=O)[CH]OC(=O)CC(N)=O,CC(=O)[CH-]OC(=O)CC(N)=O,254.9
[CH2]C(=O)COC(=O)CC(N)=O,[CH2-]C(=O)COC(=O)CC(N)=O,274.2
CC(=O)COC(=O)[CH]C(N)=O,CC(=O)COC(=O)[CH-]C(N)=O,275.7
CC(=O)COC(=O)[CH]C(F)(F)F,CC(=O)COC(=O)[CH-]C(F)(F)F,298.8
CC(=O)COC(=O)CC([NH])=O,CC(=O)COC(=O)CC([NH-])=O,334.9